# Computed conformers of NC(=O)[C@@H]1CCNC[C@]1(OCCO)S(=O)(=O)CB(O)O (isolated molecules, atoms numbered as in the SMILES, hydrogens last, ±0.4 kJ/mol)

conformer: shape | relative energy (kJ/mol)
- 1: H21-N1-C2-O3 160°; N1-C2-C4-C5 -137°; C8-C9-O10-C11 164°; C9-O10-C11-C12 170°; O10-C11-C12-O13 176°; C2 on C4 axial; O10 on C9 axial; S14 on C9 equatorial; hydrogen bond O19-H···O15 1.95 Å | 0.00
- 2: H21-N1-C2-O3 -166°; N1-C2-C4-C5 49°; C8-C9-O10-C11 162°; C9-O10-C11-C12 166°; O10-C11-C12-O13 -67°; C2 on C4 equatorial; O10 on C9 equatorial; S14 on C9 axial; hydrogen bond N1-H···O16 2.18 Å; hydrogen bond O20-H···O15 1.93 Å | 13.09
- 3: H21-N1-C2-O3 15°; N1-C2-C4-C5 -137°; C8-C9-O10-C11 167°; C9-O10-C11-C12 179°; O10-C11-C12-O13 62°; hydrogen bond N7-H···O3 2.13 Å; hydrogen bond O20-H···O15 1.98 Å | 17.31
- 4: H21-N1-C2-O3 -149°; N1-C2-C4-C5 46°; C8-C9-O10-C11 -21°; C9-O10-C11-C12 160°; O10-C11-C12-O13 -59°; C2 on C4 equatorial; O10 on C9 equatorial; S14 on C9 axial; hydrogen bond N1-H···O16 2.06 Å; hydrogen bond O20-H···O15 1.93 Å | 18.86
- 5: H21-N1-C2-O3 -16°; N1-C2-C4-C5 38°; C8-C9-O10-C11 62°; C9-O10-C11-C12 122°; O10-C11-C12-O13 175°; hydrogen bond N1-H···O16 2.29 Å; hydrogen bond O20-H···O15 1.94 Å | 32.23